## Calculated electron affinities of radicals (gas phase, 298.15 K, ±0.03 eV)

radical: anion, electron affinity (eV)
C1CC2OC[N]CC2O1: C1CC2OC[N-]CC2O1, 1.262
[CH2]C(=O)NC1CC([N+](=O)[O-])CCC1=O: [CH2-]C(=O)NC1CC([N+](=O)[O-])CCC1=O, 1.949
CC(=O)N[C]1CC([N+](=O)[O-])CCC1=O: CC(=O)N[C-]1CC([N+](=O)[O-])CCC1=O, 2.140
CC(=O)NC1CC([N+](=O)[O-])C[CH]C1=O: CC(=O)NC1CC([N+](=O)[O-])C[CH-]C1=O, 2.672
CC(=O)[N]C1CC([N+](=O)[O-])CCC1=O: CC(=O)[N-]C1CC([N+](=O)[O-])CCC1=O, 3.460